Computed bonds broken and formed (gas phase, 298.15 K, bond dissociation enthalpies in kJ/mol, ±2 kJ/mol)

CCc1ccccc1NC(C)=O + Cl (hydrogen chloride) → CCc1ccccc1Cl + CC(N)=O (acetamide)
Broken: C-N in CCc1ccccc1NC(C)=O 455, Cl-H in Cl (hydrogen chloride) 431
Formed: C-Cl in CCc1ccccc1Cl 407, N-H in CC(N)=O (acetamide) 467
ΔH = 886 - 874 = 12 kJ/mol

CC(C)CC(=O)Cc1ccccc1 + Cl (hydrogen chloride) → CC(C)CC(=O)Cc1cccc(Cl)c1 + [H][H] (hydrogen)
Broken: C-H in CC(C)CC(=O)Cc1ccccc1 471, Cl-H in Cl (hydrogen chloride) 431
Formed: C-Cl in CC(C)CC(=O)Cc1cccc(Cl)c1 405, H-H in [H][H] (hydrogen) 435
ΔH = 902 - 840 = 62 kJ/mol

CC(=O)Oc1nc(Br)cs1 + F (hydrogen fluoride) → CF (fluoromethane) + O=COc1nc(Br)cs1
Broken: C-C in CC(=O)Oc1nc(Br)cs1 397, F-H in F (hydrogen fluoride) 570
Formed: C-F in CF (fluoromethane) 461, C-H in O=COc1nc(Br)cs1 414
ΔH = 967 - 875 = 92 kJ/mol